Bond strengths (calculated, isolated molecules, 298.15 K, ±0.5 kcal/mol)

**CC(C)c1cccc(CCC(F)(F)F)c1**

{"bond": "C-C", "radicals_formed": "[CH3] + C[CH]c1cccc(CCC(F)(F)F)c1", "bond_dissociation_enthalpy_kcal_per_mol": 76.5}
{"bond": "C-C", "radicals_formed": "C[CH]C + FC(F)(F)CCc1c[c]ccc1", "bond_dissociation_enthalpy_kcal_per_mol": 100.9}
{"bond": "C-C", "radicals_formed": "CC(C)c1c[c]ccc1 + [CH2]CC(F)(F)F", "bond_dissociation_enthalpy_kcal_per_mol": 103.4}
{"bond": "C-C", "radicals_formed": "[CH2]c1cccc(C(C)C)c1 + [CH2]C(F)(F)F", "bond_dissociation_enthalpy_kcal_per_mol": 81.0}
{"bond": "C-C", "radicals_formed": "[CH2]Cc1cccc(C(C)C)c1 + F[C](F)F", "bond_dissociation_enthalpy_kcal_per_mol": 102.1}
{"bond": "C-F", "radicals_formed": "CC(C)c1cccc(CC[C](F)F)c1 + [F]", "bond_dissociation_enthalpy_kcal_per_mol": 127.7}
{"bond": "C-H", "radicals_formed": "[CH2]C(C)c1cccc(CCC(F)(F)F)c1 + [H]", "bond_dissociation_enthalpy_kcal_per_mol": 101.5}
{"bond": "C-H", "radicals_formed": "C[C](C)c1cccc(CCC(F)(F)F)c1 + [H]", "bond_dissociation_enthalpy_kcal_per_mol": 86.9}
{"bond": "C-H", "radicals_formed": "CC(C)c1[c]ccc(CCC(F)(F)F)c1 + [H]", "bond_dissociation_enthalpy_kcal_per_mol": 112.4}
{"bond": "C-H", "radicals_formed": "CC(C)c1c[c]cc(CCC(F)(F)F)c1 + [H]", "bond_dissociation_enthalpy_kcal_per_mol": 112.5}
{"bond": "C-H", "radicals_formed": "CC(C)c1cc[c]c(CCC(F)(F)F)c1 + [H]", "bond_dissociation_enthalpy_kcal_per_mol": 112.9}
{"bond": "C-H", "radicals_formed": "CC(C)c1cccc([CH]CC(F)(F)F)c1 + [H]", "bond_dissociation_enthalpy_kcal_per_mol": 89.0}
{"bond": "C-H", "radicals_formed": "CC(C)c1cccc(C[CH]C(F)(F)F)c1 + [H]", "bond_dissociation_enthalpy_kcal_per_mol": 102.4}
{"bond": "C-H", "radicals_formed": "CC(C)c1[c]c(CCC(F)(F)F)ccc1 + [H]", "bond_dissociation_enthalpy_kcal_per_mol": 112.0}

**CCc1ccc(F)nc1**

{"bond": "C-C", "radicals_formed": "[CH3] + [CH2]c1ccc(F)nc1", "bond_dissociation_enthalpy_kcal_per_mol": 78.3}
{"bond": "C-C", "radicals_formed": "[CH2]C + Fc1cc[c]cn1", "bond_dissociation_enthalpy_kcal_per_mol": 104.2}
{"bond": "C-F", "radicals_formed": "CCc1cc[c]nc1 + [F]", "bond_dissociation_enthalpy_kcal_per_mol": 126.3}
{"bond": "C-H", "radicals_formed": "[CH2]Cc1ccc(F)nc1 + [H]", "bond_dissociation_enthalpy_kcal_per_mol": 101.7}
{"bond": "C-H", "radicals_formed": "C[CH]c1ccc(F)nc1 + [H]", "bond_dissociation_enthalpy_kcal_per_mol": 88.0}
{"bond": "C-H", "radicals_formed": "CCc1[c]cc(F)nc1 + [H]", "bond_dissociation_enthalpy_kcal_per_mol": 112.6}
{"bond": "C-H", "radicals_formed": "CCc1c[c]c(F)nc1 + [H]", "bond_dissociation_enthalpy_kcal_per_mol": 114.7}
{"bond": "C-H", "radicals_formed": "CCc1[c]nc(F)cc1 + [H]", "bond_dissociation_enthalpy_kcal_per_mol": 108.4}